Computed reaction enthalpies from bond strengths (gas phase, 298.15 K, bond dissociation enthalpies in kJ/mol, machine-learned potential, ±2 kJ/mol)

CC(C)(CS(N)(=O)=O)c1nn[nH]n1 + S → NS(=O)(=O)CS + CC(C)c1nn[nH]n1; broken C-C in CC(C)(CS(N)(=O)=O)c1nn[nH]n1 328, S-H in S 380; formed C-S in NS(=O)(=O)CS 319, C-H in CC(C)c1nn[nH]n1 367; ΔH 708 - 686 = 22 kJ/mol

CC(C)(CS(N)(=O)=O)c1nnno1 + N → NCS(N)(=O)=O + CC(C)c1nnno1; broken C-C in CC(C)(CS(N)(=O)=O)c1nnno1 324, N-H in N 449; formed C-N in NCS(N)(=O)=O 379, C-H in CC(C)c1nnno1 364; ΔH 773 - 743 = 30 kJ/mol